Computed conformers (isolated molecules, atoms numbered as in the SMILES, hydrogens last, ±0.1 kcal/mol):

O[C@H](C[SiH3])C(F)F:

conformer: shape, energy above the lowest (kcal/mol)
1: H8-O1-C2-C3 -177°; O1-C2-C3-Si4 54°; O1-C2-C5-F6 -176°, 0.00
2: H8-O1-C2-C3 59°; O1-C2-C3-Si4 51°; O1-C2-C5-F6 -177°, 0.69
3: H8-O1-C2-C3 -179°; O1-C2-C3-Si4 -41°; O1-C2-C5-F6 -175°, 0.78
4: H8-O1-C2-C3 -179°; O1-C2-C3-Si4 176°; O1-C2-C5-F6 -174°, 1.06
5: H8-O1-C2-C3 55°; O1-C2-C3-Si4 -61°; O1-C2-C5-F6 -177°, 1.61

15
O[C@H](C[SiH3])C(F)F conformer 1, 0.00 kcal/mol
O -1.0210 0.1944 1.1923
C -0.5144 0.4179 -0.1106
C 0.8202 -0.2898 -0.2154
Si 0.7009 -2.1072 0.2511
C -0.3836 1.9080 -0.3353
F 0.0265 2.1548 -1.6026
F -1.6087 2.4901 -0.1893
H -1.8869 0.6050 1.2556
H -1.2062 0.0385 -0.8707
H 1.1934 -0.2063 -1.2367
H 1.5471 0.2005 0.4376
H 0.6146 -2.2987 1.7074
H -0.4895 -2.6933 -0.3978
H 1.9051 -2.8020 -0.2467
H 0.3027 2.3881 0.3613

15
O[C@H](C[SiH3])C(F)F conformer 2, 0.69 kcal/mol
O -0.2200 -1.6562 -0.2054
C 0.3926 -0.5329 0.4021
C -0.1361 0.7887 -0.1325
Si -2.0119 0.8706 -0.1011
C 1.8946 -0.6669 0.2451
F 2.5276 0.3560 0.8699
F 2.2219 -0.6002 -1.0765
H -0.0635 -1.6017 -1.1523
H 0.1732 -0.6215 1.4667
H 0.2679 1.6084 0.4640
H 0.2196 0.9424 -1.1546
H -2.6063 0.0541 -1.1745
H -2.4319 2.2729 -0.2925
H -2.5041 0.3949 1.2070
H 2.2764 -1.6086 0.6346

15
O[C@H](C[SiH3])C(F)F conformer 3, 0.78 kcal/mol
O 1.0512 1.2988 -0.0707
C -0.0184 0.7077 0.6447
C 0.2457 -0.7850 0.7238
Si 0.9069 -1.5504 -0.8652
C -1.3179 1.0175 -0.0689
F -2.3660 0.5478 0.6514
F -1.4583 2.3725 -0.1467
H 0.9026 2.2472 -0.1114
H -0.1048 1.1437 1.6452
H 0.9844 -0.9704 1.5054
H -0.6654 -1.3008 1.0302
H 2.3069 -1.1732 -1.1122
H 0.0804 -1.1529 -2.0235
H 0.8266 -3.0182 -0.7226
H -1.3739 0.6156 -1.0794

15
O[C@H](C[SiH3])C(F)F conformer 4, 1.06 kcal/mol
O -1.6396 -1.4661 0.2715
C -0.5857 -0.5401 0.4634
C -0.6220 0.4407 -0.6901
Si 0.5885 1.8815 -0.6609
C 0.7177 -1.3056 0.5310
F 1.7344 -0.4661 0.8551
F 0.6387 -2.2345 1.5242
H -1.6376 -2.0790 1.0114
H -0.6957 -0.0145 1.4183
H -0.5128 -0.1120 -1.6271
H -1.6258 0.8696 -0.7088
H 0.6687 2.4485 0.6989
H 1.9340 1.4863 -1.1106
H 0.0709 2.9134 -1.5807
H 0.9665 -1.8220 -0.3956

O[C@H](C[SiH3])CCl:

1: H7-O1-C2-C3 178°; O1-C2-C3-Si4 52°; O1-C2-C5-Cl6 -62°, 0.00
2: H7-O1-C2-C3 176°; O1-C2-C3-Si4 -42°; O1-C2-C5-Cl6 -60°, 0.82
3: H7-O1-C2-C3 70°; O1-C2-C3-Si4 47°; O1-C2-C5-Cl6 62°, 0.89
4: H7-O1-C2-C3 176°; O1-C2-C3-Si4 171°; O1-C2-C5-Cl6 -60°, 0.96
5: H7-O1-C2-C3 68°; O1-C2-C3-Si4 173°; O1-C2-C5-Cl6 65°, 1.15

15
O[C@H](C[SiH3])CCl conformer 1, 0.00 kcal/mol
O 0.2051 1.2021 0.9438
C 0.4022 -0.1304 0.5070
C -0.5123 -0.3464 -0.6864
Si -0.2999 0.9896 -1.9926
C 0.0888 -1.1167 1.6127
Cl 1.1843 -0.8612 3.0057
H 0.7521 1.3426 1.7222
H 1.4444 -0.2731 0.2005
H -0.3032 -1.3192 -1.1358
H -1.5535 -0.3571 -0.3534
H 1.1410 1.2233 -2.2170
H -0.9009 0.5133 -3.2559
H -0.9558 2.2486 -1.6073
H -0.9249 -0.9752 1.9770
H 0.2326 -2.1403 1.2794

15
O[C@H](C[SiH3])CCl conformer 2, 0.82 kcal/mol
O -0.0975 -0.7645 1.4584
C 0.7839 -0.3190 0.4430
C 0.3225 1.0741 0.0367
Si -1.5453 1.2566 -0.1194
C 0.7659 -1.2590 -0.7474
Cl 1.2722 -2.8991 -0.2439
H 0.1398 -1.6705 1.6796
H 1.8078 -0.2837 0.8284
H 0.8011 1.3668 -0.9003
H 0.6547 1.7918 0.7894
H -2.1243 0.1546 -0.9140
H -1.8119 2.5240 -0.8317
H -2.2003 1.3123 1.1963
H 1.4649 -0.9328 -1.5122
H -0.2334 -1.3516 -1.1630

15
O[C@H](C[SiH3])CCl conformer 3, 0.89 kcal/mol
O 1.3871 0.8610 -0.0884
C 0.6774 -0.3505 0.1016
C -0.8229 -0.1635 -0.0868
Si -1.2199 0.8120 -1.6414
C 1.0523 -0.9894 1.4277
Cl 0.6252 0.0796 2.7983
H 1.1744 1.4389 0.6515
H 1.0533 -1.0197 -0.6762
H -1.3104 -1.1405 -0.1372
H -1.2438 0.3545 0.7792
H -0.4126 0.3037 -2.7685
H -2.6505 0.6364 -1.9669
H -0.9598 2.2504 -1.4588
H 0.5254 -1.9269 1.5800
H 2.1249 -1.1459 1.4859

15
O[C@H](C[SiH3])CCl conformer 4, 0.96 kcal/mol
O 1.5808 -0.0808 -1.5121
C 0.8061 0.1334 -0.3467
C -0.2248 -0.9812 -0.2882
Si -1.2378 -1.1056 1.2837
C 0.1342 1.4925 -0.3917
Cl 1.3612 2.7902 -0.4932
H 2.1964 0.6543 -1.5925
H 1.4490 0.0949 0.5402
H 0.3099 -1.9264 -0.4072
H -0.8910 -0.8973 -1.1508
H -2.1206 -2.2833 1.1950
H -0.3470 -1.2510 2.4525
H -2.0737 0.0963 1.4836
H -0.4922 1.5789 -1.2758
H -0.4505 1.6851 0.5033